Computed positions (bohr), molecules relaxed and distorted. Atoms in the order of the SMILES, hydrogens last

O[C@H](S)c1cccs1

Relaxed:
{"atoms": ["O", "C", "S", "C", "C", "C", "C", "S", "H", "H", "H", "H", "H", "H"],
 "positions": [[-0.092, -4.44, 1.479], [-0.126, -1.918, 2.322], [-3.053, -1.16, 3.993], [0.333, -0.244, 0.106], [1.474, 2.072, 0.081], [1.445, 3.21, -2.35], [0.276, 1.725, -4.108], [-0.77, -1.059, -2.837], [-0.871, -5.459, 2.763], [1.334, -1.575, 3.744], [-4.516, -1.205, 1.928], [2.282, 2.931, 1.747], [2.263, 5.029, -2.774], [0.02, 2.099, -6.091]]}

0.0057 hartree higher:
{"atoms": ["O", "C", "S", "C", "C", "C", "C", "S", "H", "H", "H", "H", "H", "H"],
 "positions": [[-0.071, -4.436, 1.569], [-0.165, -1.919, 2.337], [-3.08, -1.2, 4.071], [0.308, -0.262, 0.127], [1.498, 2.036, 0.106], [1.496, 3.236, -2.317], [0.345, 1.716, -4.039], [-0.717, -1.05, -2.915], [-0.945, -5.451, 2.779], [1.249, -1.657, 3.77], [-4.512, -1.169, 1.936], [2.286, 2.914, 1.732], [2.257, 5.01, -2.798], [-0.008, 2.143, -6.081]]}

O=C(O)[C@H](Br)NCl

Relaxed:
{"atoms": ["O", "C", "O", "C", "Br", "N", "Cl", "H", "H", "H"],
 "positions": [[-2.734, -1.246, -1.143], [-0.524, -1.411, -0.666], [0.992, -3.273, -1.452], [0.888, 0.503, 0.942], [0.734, -0.745, 4.389], [-0.243, 2.982, 0.939], [0.218, 4.267, -2.07], [-0.04, -4.439, -2.406], [2.867, 0.62, 0.431], [-2.153, 2.739, 1.037]]}

0.0427 hartree higher:
{"atoms": ["O", "C", "O", "C", "Br", "N", "Cl", "H", "H", "H"],
 "positions": [[-2.835, -1.244, -0.961], [-0.415, -1.54, -0.751], [1.071, -3.217, -1.416], [0.991, 0.573, 0.955], [0.773, -0.894, 4.36], [-0.433, 2.879, 1.019], [0.105, 4.312, -2.101], [-0.088, -4.312, -2.474], [2.836, 0.457, 0.285], [-2.313, 2.633, 0.903]]}

COC(=O)C/N=C(\CB(O)O)OC

Relaxed:
{"atoms": ["C", "O", "C", "O", "C", "N", "C", "C", "B", "O", "O", "O", "C", "H", "H", "H", "H", "H", "H", "H", "H", "H", "H", "H", "H"],
 "positions": [[5.356, 3.941, -4.75], [5.217, 2.407, -2.524], [3.013, 1.187, -2.232], [1.288, 1.309, -3.704], [3.01, -0.286, 0.225], [1.054, -2.174, 0.297], [-1.208, -1.487, 0.669], [-2.295, 1.068, 1.198], [-3.909, 1.252, 3.718], [-3.916, 3.506, 4.956], [-5.302, -0.695, 4.639], [-3.069, -3.26, 0.648], [-2.291, -5.776, 0.053], [3.864, 5.352, -4.739], [5.165, 2.773, -6.428], [7.198, 4.829, -4.692], [2.882, 1.106, 1.753], [4.841, -1.198, 0.416], [-0.837, 2.511, 1.177], [-3.568, 1.512, -0.37], [-5.009, 3.462, 6.404], [-5.12, -2.159, 3.572], [-4.012, -6.892, 0.057], [-0.962, -6.472, 1.455], [-1.395, -5.82, -1.795]]}

0.0126 hartree higher:
{"atoms": ["C", "O", "C", "O", "C", "N", "C", "C", "B", "O", "O", "O", "C", "H", "H", "H", "H", "H", "H", "H", "H", "H", "H", "H", "H"],
 "positions": [[5.362, 3.977, -4.728], [5.142, 2.339, -2.498], [2.989, 1.16, -2.218], [1.311, 1.327, -3.656], [3.038, -0.278, 0.233], [1.059, -2.156, 0.287], [-1.253, -1.431, 0.671], [-2.252, 1.058, 1.218], [-3.917, 1.273, 3.689], [-3.861, 3.55, 4.978], [-5.304, -0.675, 4.622], [-3.089, -3.309, 0.721], [-2.312, -5.737, 0.03], [3.853, 5.338, -4.683], [5.168, 2.786, -6.393], [7.168, 4.85, -4.665], [2.937, 1.14, 1.765], [4.831, -1.118, 0.407], [-0.765, 2.538, 1.18], [-3.529, 1.515, -0.409], [-5.036, 3.513, 6.413], [-5.063, -2.164, 3.534], [-3.99, -6.93, 0.098], [-0.992, -6.473, 1.453], [-1.402, -5.81, -1.83]]}

C#CCCC(=O)N(C)C[N+](=O)[O-]

Relaxed:
{"atoms": ["C", "C", "C", "C", "C", "O", "N", "C", "C", "N", "O", "O", "H", "H", "H", "H", "H", "H", "H", "H", "H", "H"],
 "positions": [[5.046, -6.719, -2.657], [3.911, -5.467, -1.129], [2.526, -3.894, 0.667], [1.622, -1.456, -0.574], [0.228, 0.189, 1.297], [-0.046, -0.412, 3.497], [-0.697, 2.46, 0.396], [-0.836, 3.041, -2.286], [-2.289, 3.814, 2.046], [-5.015, 2.853, 1.98], [-5.504, 1.047, 0.644], [-6.501, 4.02, 3.293], [6.048, -7.846, -3.979], [3.724, -3.448, 2.281], [0.913, -4.93, 1.414], [0.377, -1.883, -2.162], [3.224, -0.415, -1.349], [-1.091, 5.07, -2.499], [0.915, 2.527, -3.22], [-2.411, 2.073, -3.198], [-2.428, 5.795, 1.536], [-1.714, 3.582, 3.998]]}

0.0371 hartree higher:
{"atoms": ["C", "C", "C", "C", "C", "O", "N", "C", "C", "N", "O", "O", "H", "H", "H", "H", "H", "H", "H", "H", "H", "H"],
 "positions": [[5.102, -6.684, -2.683], [3.871, -5.384, -1.189], [2.521, -3.786, 0.699], [1.589, -1.442, -0.564], [0.326, 0.178, 1.286], [-0.096, -0.393, 3.425], [-0.759, 2.435, 0.352], [-0.847, 3.077, -2.293], [-2.253, 3.762, 2.029], [-5.03, 2.765, 1.958], [-5.581, 0.865, 0.613], [-6.56, 4.089, 3.275], [6.121, -7.835, -3.936], [3.688, -3.451, 2.185], [0.802, -4.926, 1.428], [0.368, -1.973, -2.118], [3.236, -0.367, -1.359], [-1.076, 4.934, -2.544], [0.93, 2.443, -3.299], [-2.445, 2.012, -3.19], [-2.4, 5.856, 1.6], [-1.852, 3.658, 3.912]]}

O=NO[C@H]1CCC[C@H](Cl)C1

Relaxed:
{"atoms": ["O", "N", "O", "C", "C", "C", "C", "C", "Cl", "C", "H", "H", "H", "H", "H", "H", "H", "H", "H", "H"],
 "positions": [[-4.798, -4.499, -3.503], [-3.39, -2.822, -3.836], [-2.785, -1.606, -1.531], [-0.977, 0.388, -2.002], [-1.486, 2.443, -0.064], [-0.869, 1.557, 2.609], [1.847, 0.59, 2.78], [2.243, -1.527, 0.889], [5.432, -2.665, 1.058], [1.69, -0.669, -1.793], [-1.31, 1.081, -3.913], [-0.306, 4.066, -0.547], [-3.452, 3.036, -0.21], [-2.173, 0.052, 3.148], [-1.145, 3.103, 3.942], [2.272, -0.083, 4.678], [3.172, 2.116, 2.351], [1.064, -3.14, 1.374], [1.927, -2.232, -3.112], [3.038, 0.804, -2.316]]}

0.0147 hartree higher:
{"atoms": ["O", "N", "O", "C", "C", "C", "C", "C", "Cl", "C", "H", "H", "H", "H", "H", "H", "H", "H", "H", "H"],
 "positions": [[-4.828, -4.459, -3.58], [-3.454, -2.89, -3.857], [-2.788, -1.667, -1.528], [-0.982, 0.329, -2.041], [-1.459, 2.467, -0.056], [-0.88, 1.539, 2.598], [1.838, 0.649, 2.772], [2.191, -1.542, 0.935], [5.382, -2.699, 1.046], [1.726, -0.642, -1.825], [-1.287, 1.076, -4.005], [-0.197, 4.134, -0.478], [-3.428, 3.03, -0.236], [-2.137, 0.016, 3.149], [-1.111, 3.134, 3.918], [2.265, -0.058, 4.704], [3.186, 2.123, 2.351], [1.111, -3.082, 1.403], [1.933, -2.278, -3.065], [3.045, 0.814, -2.292]]}

O=[N+]([O-])Cc1ccc([N+](=O)[O-])cc1

0.2390 hartree higher:
{"atoms": ["O", "N", "O", "C", "C", "C", "C", "C", "N", "O", "O", "C", "C", "H", "H", "H", "H", "H", "H"],
 "positions": [[-2.037, 4.833, -4.071], [-3.655, 4.05, -2.552], [-4.005, 5.365, -0.603], [-3.662, 1.499, -2.455], [-1.331, 0.212, -0.889], [0.73, -0.651, -2.06], [2.83, -1.811, -0.993], [2.671, -1.95, 1.737], [4.985, -2.937, 2.601], [6.684, -3.644, 1.326], [5.124, -2.826, 5.167], [0.848, -1.361, 3.13], [-1.534, -0.027, 2.24], [-3.901, 0.702, -4.399], [-5.296, 1.058, -1.207], [0.835, -0.243, -4.656], [4.265, -2.252, -2.007], [0.976, -1.337, 4.973], [-2.862, 0.791, 2.979]]}

Relaxed:
{"atoms": ["O", "N", "O", "C", "C", "C", "C", "C", "N", "O", "O", "C", "C", "H", "H", "H", "H", "H", "H"],
 "positions": [[-2.248, 5.009, -4.102], [-3.313, 4.18, -2.233], [-4.038, 5.416, -0.429], [-3.694, 1.368, -2.103], [-1.464, 0.205, -0.795], [0.614, -0.604, -2.197], [2.704, -1.635, -0.996], [2.668, -1.825, 1.616], [4.87, -2.925, 2.906], [6.611, -3.674, 1.588], [4.816, -3.022, 5.21], [0.635, -1.026, 3.061], [-1.442, -0.006, 1.831], [-3.868, 0.73, -4.042], [-5.433, 1.084, -1.058], [0.598, -0.42, -4.231], [4.333, -2.284, -2.033], [0.702, -1.214, 5.089], [-3.05, 0.642, 2.914]]}

CC(=O)Oc1ccc(CF)o1

0.0518 hartree higher:
{"atoms": ["C", "C", "O", "O", "C", "C", "C", "C", "C", "F", "O", "H", "H", "H", "H", "H", "H", "H"],
 "positions": [[-3.912, -2.859, 5.061], [-1.573, -1.661, 4.087], [0.476, -1.536, 5.167], [-1.767, -1.234, 1.629], [0.147, -0.149, 0.201], [2.519, 0.643, 0.741], [3.402, 1.534, -1.553], [1.544, 1.345, -3.223], [1.092, 2.339, -5.947], [-0.29, 4.43, -6.13], [-0.657, 0.43, -2.197], [-3.414, -3.492, 7.102], [-5.333, -1.257, 4.916], [-4.589, -4.227, 3.948], [3.819, 0.295, 2.522], [5.268, 2.444, -2.084], [2.954, 2.475, -6.735], [0.083, 0.683, -7.04]]}

Relaxed:
{"atoms": ["C", "C", "O", "O", "C", "C", "C", "C", "C", "F", "O", "H", "H", "H", "H", "H", "H", "H"],
 "positions": [[-3.829, -2.825, 5.12], [-1.431, -1.769, 4.056], [0.523, -1.473, 5.153], [-1.789, -1.157, 1.57], [0.128, -0.112, 0.233], [2.564, 0.559, 0.674], [3.415, 1.584, -1.686], [1.456, 1.44, -3.326], [1.133, 2.192, -5.986], [-0.244, 4.427, -6.185], [-0.598, 0.378, -2.149], [-3.503, -3.414, 7.053], [-5.294, -1.382, 5.057], [-4.461, -4.413, 3.98], [3.582, 0.356, 2.411], [5.258, 2.336, -2.094], [2.976, 2.51, -6.835], [0.108, 0.758, -7.048]]}

O=C1CC[C@H](CCO)N1

Relaxed:
{"atoms": ["O", "C", "C", "C", "C", "C", "C", "O", "N", "H", "H", "H", "H", "H", "H", "H", "H", "H", "H", "H"],
 "positions": [[1.861, 5.5, -2.508], [0.898, 3.435, -2.259], [-0.835, 2.099, -4.126], [-1.998, -0.039, -2.577], [-0.007, -0.597, -0.546], [-1.108, -1.614, 1.9], [0.863, -2.518, 3.765], [2.422, -0.428, 4.435], [1.176, 1.858, -0.248], [-2.188, 3.422, -4.921], [0.337, 1.384, -5.666], [-2.464, -1.713, -3.678], [-3.716, 0.621, -1.647], [1.369, -1.973, -1.274], [-2.337, -3.214, 1.45], [-2.273, -0.152, 2.771], [2.004, -4.013, 2.904], [-0.059, -3.293, 5.443], [3.67, -0.991, 5.62], [2.389, 2.221, 1.171]]}

0.0104 hartree higher:
{"atoms": ["O", "C", "C", "C", "C", "C", "C", "O", "N", "H", "H", "H", "H", "H", "H", "H", "H", "H", "H", "H"],
 "positions": [[1.931, 5.471, -2.473], [0.854, 3.386, -2.227], [-0.82, 2.125, -4.087], [-2.047, -0.051, -2.589], [0.025, -0.551, -0.591], [-1.134, -1.576, 1.876], [0.851, -2.498, 3.77], [2.394, -0.498, 4.426], [1.152, 1.909, -0.234], [-2.188, 3.347, -4.923], [0.347, 1.417, -5.629], [-2.468, -1.724, -3.698], [-3.759, 0.625, -1.645], [1.394, -1.928, -1.305], [-2.333, -3.226, 1.402], [-2.25, -0.227, 2.805], [2.005, -4.084, 2.881], [-0.088, -3.303, 5.439], [3.691, -1.033, 5.591], [2.376, 2.211, 1.214]]}